Conformers (computed, isolated molecules, atoms numbered as in the SMILES, hydrogens last, machine-learned potential, ±0.4 kJ/mol)

C#Cc1nc(/C=N/O)no1

conformer	shape	energy above the lowest (kJ/mol)
1	N4-C5-C6-N7 -1°; C6-N7-O8-H13 180°	0.00
2	N4-C5-C6-N7 179°; C6-N7-O8-H13 -180°	4.99

C#Cc1nc(/C=N\O)no1

conformer	shape	energy above the lowest (kJ/mol)
1	N4-C5-C6-N7 1°; C6-N7-O8-H13 0°; hydrogen bond O8-H···N4 1.86 Å	0.00
2	N4-C5-C6-N7 -180°; C6-N7-O8-H13 0°; hydrogen bond O8-H···N9 1.84 Å	0.91
3	N4-C5-C6-N7 179°; C6-N7-O8-H13 -179°	1.28
4	N4-C5-C6-N7 0°; C6-N7-O8-H13 180°	4.67

C#Cc1nc(CN)ncc1C(=O)c1nc[nH]n1

conformer	shape	energy above the lowest (kJ/mol)
1	N4-C5-C6-N7 19°; C5-C6-N7-H21 -49°; C9-C10-C11-O12 42°; C10-C11-C13-N14 -157°	0.00
2	N4-C5-C6-N7 24°; C5-C6-N7-H21 -50°; C9-C10-C11-O12 -42°; C10-C11-C13-N14 -25°	0.33
3	N4-C5-C6-N7 -150°; C5-C6-N7-H21 -49°; C9-C10-C11-O12 -44°; C10-C11-C13-N14 158°	0.38
4	N4-C5-C6-N7 71°; C5-C6-N7-H21 -57°; C9-C10-C11-O12 44°; C10-C11-C13-N14 24°	1.97
5	N4-C5-C6-N7 -24°; C5-C6-N7-H21 -65°; C9-C10-C11-O12 139°; C10-C11-C13-N14 -15°	2.91